# Reaction enthalpies from bond strengths (computed, gas phase, 298.15 K, bond dissociation enthalpies in kJ/mol, machine-learned potential, ±3 kJ/mol)

C=CC(OCC=CC1CCC1)C(C)(C)C + Cl (hydrogen chloride) → CC(C)(C)Cl + C=CCOCC=CC1CCC1
Broken: C-C in C=CC(OCC=CC1CCC1)C(C)(C)C 291, Cl-H in Cl (hydrogen chloride) 431
Formed: C-Cl in CC(C)(C)Cl 357, C-H in C=CCOCC=CC1CCC1 334
ΔH = 722 - 691 = 31 kJ/mol